Geometry, calculated (gas phase, Å, at the energy minimum)

22
C11H8N2S
H 1.464 -0.244 -3.501
C -0.608 -1.036 -1.590
H -0.396 1.795 3.710
C -0.269 1.333 2.742
C 0.982 1.426 2.087
H 1.986 -1.738 -2.698
H -2.260 0.578 2.629
S -0.366 -1.759 -3.165
C 1.348 -1.322 -3.472
H 2.134 0.918 0.346
H 1.596 -1.755 -4.438
C -1.299 0.658 2.139
N 2.922 2.693 3.250
C 1.181 0.851 0.850
C 0.127 0.157 0.220
C -1.906 -1.198 -1.017
C -2.154 -0.653 0.204
C 2.058 2.127 2.727
C -1.122 0.058 0.873
H -3.124 -0.753 0.673
H -2.664 -1.746 -1.560
N 0.371 -0.392 -1.009

Structure: CSc1ccc2ccc(C#N)cc2n1